Conformers (computed, isolated molecules, atoms numbered as in the SMILES, hydrogens last, from a machine-learned potential, ±0.1 kcal/mol):

Cl/C=C\C=N\Oc1ccccc1

conformer  shape                                                   energy above the lowest (kcal/mol)
1          C2-C3-C4-N5 -180°; C4-N5-O6-C7 -180°; N5-O6-C7-C8 179°  0.00
2          C2-C3-C4-N5 0°; C4-N5-O6-C7 -179°; N5-O6-C7-C8 -175°    4.04

COCCBB(O)O

conformer  shape                                                                                                                     energy above the lowest (kcal/mol)
1          C1-O2-C3-C4 -178°; O2-C3-C4-B5 49°; C3-C4-B5-B6 -102°; C4-B5-B6-O7 62°; B5-B6-O7-H17 -3°; hydrogen bond O7-H···O2 2.01 Å  0.00
2          C1-O2-C3-C4 -178°; O2-C3-C4-B5 47°; C3-C4-B5-B6 -103°; C4-B5-B6-O7 59°; B5-B6-O7-H17 -1°; hydrogen bond O7-H···O2 2.03 Å  2.29
3          C1-O2-C3-C4 179°; O2-C3-C4-B5 -179°; C3-C4-B5-B6 1°; C4-B5-B6-O7 87°; B5-B6-O7-H17 1°                                     5.86
4          C1-O2-C3-C4 70°; O2-C3-C4-B5 -179°; C3-C4-B5-B6 -163°; C4-B5-B6-O7 96°; B5-B6-O7-H17 -179°                                6.83

O=[N+]([O-])/C=C/C=C/C=C\CO

conformer  shape                                                                                             energy above the lowest (kcal/mol)
1          O1-N2-C4-C5 -180°; C4-C5-C6-C7 -179°; C6-C7-C8-C9 180°; C8-C9-C10-O11 122°; C9-C10-O11-H20 -57°   0.00
2          O1-N2-C4-C5 -178°; C4-C5-C6-C7 -180°; C6-C7-C8-C9 180°; C8-C9-C10-O11 39°; C9-C10-O11-H20 57°     0.69
3          O1-N2-C4-C5 179°; C4-C5-C6-C7 179°; C6-C7-C8-C9 -179°; C8-C9-C10-O11 -134°; C9-C10-O11-H20 -172°  0.73
4          O1-N2-C4-C5 2°; C4-C5-C6-C7 -178°; C6-C7-C8-C9 36°; C8-C9-C10-O11 142°; C9-C10-O11-H20 -64°       2.73
5          O1-N2-C4-C5 179°; C4-C5-C6-C7 25°; C6-C7-C8-C9 180°; C8-C9-C10-O11 124°; C9-C10-O11-H20 -59°      3.25